## Calculated bonds broken and formed (isolated molecules, 298.15 K, bond dissociation enthalpies in kJ/mol, ±1.8 kJ/mol)

O=C=CCCO + C -> CO + CCC=C=O
Broken: O-C in O=C=CCCO 400, C-H in C 438
Formed: O-C in CO 384, C-H in CCC=C=O 426
ΔH = 838 - 810 = 28 kJ/mol